Isomers (computed, gas phase, 298.15 K, ±0.3 kcal/mol)

C12H17N3O5S2:

isomer	enthalpy above the lowest of these (kcal/mol)
CS[C@H]1C[C@@H]2COC[C@H](C(=O)O)[C@]2(S(=O)(=O)c2nc[nH]n2)C1	0.0
CS[C@H]1C[C@H]2COC[C@@H](C(=O)O)[C@]2(S(=O)(=O)c2nc[nH]n2)C1	10.7
CS[C@H]1C[C@H]2COC[C@H](C(=O)O)[C@@]2(S(=O)(=O)c2nc[nH]n2)C1	1.6
CS[C@H]1C[C@H]2COC[C@H](C(=O)O)[C@]2(S(=O)(=O)c2nc[nH]n2)C1	8.2

C13H12F2:

isomer	enthalpy above the lowest of these (kcal/mol)
FC(F)[C@@H]1C=C[C@H](c2ccccc2)C=C1	0.1
FC(F)[C@@H]1C=C[C@@H](c2ccccc2)C=C1	0.0